Reaction enthalpies from bond strengths, computed (gas phase, 298.15 K, bond dissociation enthalpies in kJ/mol, ±3 kJ/mol)

CC(=O)NCNC(=O)c1cccc(O)c1 + N (ammonia) → CC(=O)NCNN + O=Cc1cccc(O)c1: ΔH 206 kJ/mol
  broken: N-C in CC(=O)NCNC(=O)c1cccc(O)c1 415, N-H in N (ammonia) 449
  formed: N-N in CC(=O)NCNN 276, C-H in O=Cc1cccc(O)c1 382

CC(=O)NCNC(=O)c1cccc([N+](=O)[O-])c1 + [H][H] (hydrogen) → CC=O (acetaldehyde) + NCNC(=O)c1cccc([N+](=O)[O-])c1: ΔH 49 kJ/mol
  broken: C-N in CC(=O)NCNC(=O)c1cccc([N+](=O)[O-])c1 414, H-H in [H][H] (hydrogen) 435
  formed: C-H in CC=O (acetaldehyde) 373, N-H in NCNC(=O)c1cccc([N+](=O)[O-])c1 427

CC(=O)Nc1cccc(C(=O)NCC(F)(F)F)c1 + O (water) → O=C(NCC(F)(F)F)c1cccc(O)c1 + CC(N)=O (acetamide): ΔH 23 kJ/mol
  broken: C-N in CC(=O)Nc1cccc(C(=O)NCC(F)(F)F)c1 464, O-H in O (water) 496
  formed: C-O in O=C(NCC(F)(F)F)c1cccc(O)c1 470, N-H in CC(N)=O (acetamide) 467